**Conformers of NC(=O)c1cncc(CCCC2CNC2)c1, calculated (isolated molecules, atoms numbered as in the SMILES, hydrogens last, ±0.1 kcal/mol)**

| conformer | shape | ΔE (kcal/mol) |
| --- | --- | --- |
| 1 | H17-N1-C2-O3 -7°; N1-C2-C4-C5 -154°; C7-C8-C9-C10 163°; C8-C9-C10-C11 -60°; C9-C10-C11-C12 163°; hydrogen bond N1-H···N14 2.23 Å | 0.00 |
| 2 | H17-N1-C2-O3 -8°; N1-C2-C4-C5 14°; C7-C8-C9-C10 -106°; C8-C9-C10-C11 64°; C9-C10-C11-C12 -179° | 1.61 |
| 3 | H17-N1-C2-O3 162°; N1-C2-C4-C5 -19°; C7-C8-C9-C10 -109°; C8-C9-C10-C11 63°; C9-C10-C11-C12 178° | 1.80 |
| 4 | H17-N1-C2-O3 -158°; N1-C2-C4-C5 -160°; C7-C8-C9-C10 -88°; C8-C9-C10-C11 179°; C9-C10-C11-C12 -180° | 2.87 |
| 5 | H17-N1-C2-O3 9°; N1-C2-C4-C5 -18°; C7-C8-C9-C10 1°; C8-C9-C10-C11 180°; C9-C10-C11-C12 180° | 3.02 |